Bond dissociation enthalpies (calculated, gas phase, 298.15 K, some bonds left out, ±0.6 kcal/mol)

**O=C(O)C1(B(O)O)CCCC1C(F)F**

bond: radicals formed | bond dissociation enthalpy (kcal/mol)
B-O: O=C(O)C1([B]O)CCCC1C(F)F + hydroxyl radical, [OH] | 149.6
C-F: O=C(O)C1(B(O)O)CCCC1[CH]F + fluorine atom, [F] | 120.2
O-H: [O]B(O)C1(C(=O)O)CCCC1C(F)F + hydrogen atom, [H] | 116.6
O-H: [O]C(=O)C1(B(O)O)CCCC1C(F)F + hydrogen atom, [H] | 109.0
C-O: O=[C]C1(B(O)O)CCCC1C(F)F + hydroxyl radical, [OH] | 108.5
C-H: O=C(O)C1(B(O)O)CCCC1[C](F)F + hydrogen atom, [H] | 101.3
C-H: O=C(O)C1(B(O)O)CC[CH]C1C(F)F + hydrogen atom, [H] | 97.8
C-H: O=C(O)C1(B(O)O)C[CH]CC1C(F)F + hydrogen atom, [H] | 97.6
C-H: O=C(O)C1(B(O)O)[CH]CCC1C(F)F + hydrogen atom, [H] | 96.9
C-H: O=C(O)C1(B(O)O)CCC[C]1C(F)F + hydrogen atom, [H] | 93.8
C-B: O=C(O)[C]1CCCC1C(F)F + O[B]O | 89.9
C-C: O=C(O)C1(B(O)O)[CH]CCC1 + F[CH]F | 88.1
C-C: O=[C]O + OB(O)[C]1CCCC1C(F)F | 80.9

**O=C(O)C1(C(=O)Cc2nncs2)COc2ncnnc21**

C-H: O=C(O)C1(C(=O)Cc2nn[c]s2)COc2ncnnc21 + hydrogen atom, [H] | 114.1
O-H: [O]C(=O)C1(C(=O)Cc2nncs2)COc2ncnnc21 + hydrogen atom, [H] | 111.6
C-H: O=C(O)C1(C(=O)Cc2nncs2)COc2n[c]nnc21 + hydrogen atom, [H] | 110.2
C-O: O=[C]C1(C(=O)Cc2nncs2)COc2ncnnc21 + hydroxyl radical, [OH] | 108.8
C-C: [CH2]C(=O)C1(C(=O)O)COc2ncnnc21 + [c]1nncs1 | 100.6
C-H: O=C(O)C1(C(=O)Cc2nncs2)[CH]Oc2ncnnc21 + hydrogen atom, [H] | 98.2
C-H: O=C(O)C1(C(=O)[CH]c2nncs2)COc2ncnnc21 + hydrogen atom, [H] | 88.5
C-C: O=[C]C1(C(=O)O)COc2ncnnc21 + [CH2]c1nncs1 | 76.4
C-C: O=[C]O + O=C(Cc1nncs1)[C]1COc2ncnnc21 | 69.5
C-C: O=C(O)[C]1COc2ncnnc21 + O=[C]Cc1nncs1 | 65.8

**O=C(O)C1(C(F)CO)CCCC1**

C-F: O=C(O)C1([CH]CO)CCCC1 + fluorine atom, [F] | 114.7
O-H: [O]C(=O)C1(C(F)CO)CCCC1 + hydrogen atom, [H] | 109.6
C-O: O=[C]C1(C(F)CO)CCCC1 + hydroxyl radical, [OH] | 108.4
O-H: [O]CC(F)C1(C(=O)O)CCCC1 + hydrogen atom, [H] | 107.2
C-H: O=C(O)C1([C](F)CO)CCCC1 + hydrogen atom, [H] | 100.5
C-H: O=C(O)C1(C(F)CO)[CH]CCC1 + hydrogen atom, [H] | 99.5
C-H: O=C(O)C1(C(F)CO)C[CH]CC1 + hydrogen atom, [H] | 97.3
C-H: O=C(O)C1(C(F)[CH]O)CCCC1 + hydrogen atom, [H] | 95.3
C-O: [CH2]C(F)C1(C(=O)O)CCCC1 + hydroxyl radical, [OH] | 95.2
C-C: O=C(O)C1([CH]F)CCCC1 + [CH2]O | 89.5
C-C: O=[C]O + OCC(F)[C]1CCCC1 | 87.0
C-C: O=C(O)[C]1CCCC1 + OC[CH]F | 80.1

**O=C(O)C1(CCCN2CCCCC2C(F)F)CCCN1**

C-F: O=C(O)C1(CCCN2CCCCC2[CH]F)CCCN1 + fluorine atom, [F] | 118.6
C-O: O=[C]C1(CCCN2CCCCC2C(F)F)CCCN1 + hydroxyl radical, [OH] | 110.4
C-H: O=C(O)C1(CCCN2CCC[CH]C2C(F)F)CCCN1 + hydrogen atom, [H] | 99.9
C-H: O=C(O)C1(CCCN2C[CH]CCC2C(F)F)CCCN1 + hydrogen atom, [H] | 99.7
C-H: O=C(O)C1(CCCN2CCCCC2[C](F)F)CCCN1 + hydrogen atom, [H] | 99.3
C-H: O=C(O)C1(CCCN2CC[CH]CC2C(F)F)CCCN1 + hydrogen atom, [H] | 99.2
C-H: O=C(O)C1([CH]CCN2CCCCC2C(F)F)CCCN1 + hydrogen atom, [H] | 98.7
C-H: O=C(O)C1(CCCN2CCCCC2C(F)F)[CH]CCN1 + hydrogen atom, [H] | 97.7
C-H: O=C(O)C1(C[CH]CN2CCCCC2C(F)F)CCCN1 + hydrogen atom, [H] | 97.6
C-H: O=C(O)C1(CCCN2CCCCC2C(F)F)C[CH]CN1 + hydrogen atom, [H] | 97.1
N-H: O=C(O)C1(CCCN2CCCCC2C(F)F)CCC[N]1 + hydrogen atom, [H] | 96.7
C-H: O=C(O)C1(CC[CH]N2CCCCC2C(F)F)CCCN1 + hydrogen atom, [H] | 93.5
C-H: O=C(O)C1(CCCN2CCCCC2C(F)F)CC[CH]N1 + hydrogen atom, [H] | 92.0
C-C: [CH2]C1(C(=O)O)CCCN1 + [CH2]CN1CCCCC1C(F)F | 91.4
C-H: O=C(O)C1(CCCN2CCCC[C]2C(F)F)CCCN1 + hydrogen atom, [H] | 90.9
C-H: O=C(O)C1(CCCN2[CH]CCCC2C(F)F)CCCN1 + hydrogen atom, [H] | 90.8
C-C: O=[C]O + FC(F)C1CCCCN1CCC[C]1CCCN1 | 87.4
C-C: O=C(O)C1(CCCN2[CH]CCCC2)CCCN1 + F[CH]F | 84.7
C-C: [CH2]CC1(C(=O)O)CCCN1 + [CH2]N1CCCCC1C(F)F | 81.7
C-N: [CH2]CCC1(C(=O)O)CCCN1 + FC(F)C1CCCC[N]1 | 78.0
C-C: O=C(O)[C]1CCCN1 + [CH2]CCN1CCCCC1C(F)F | 70.6

**O=C(O)C12CCC(CCO)C1CC2**

C-O: O=[C]C12CCC(CCO)C1CC2 + hydroxyl radical, [OH] | 108.4
O-H: [O]C(=O)C12CCC(CCO)C1CC2 + hydrogen atom, [H] | 107.8
O-H: [O]CCC1CCC2(C(=O)O)CCC12 + hydrogen atom, [H] | 104.6
C-H: O=C(O)C12CC[C]1C(CCO)CC2 + hydrogen atom, [H] | 102.1
C-H: O=C(O)C12[CH]CC1C(CCO)CC2 + hydrogen atom, [H] | 99.7
C-H: O=C(O)C12C[CH]C1C(CCO)CC2 + hydrogen atom, [H] | 99.6
C-H: O=C(O)C12C[CH]C(CCO)C1CC2 + hydrogen atom, [H] | 99.0
C-H: O=C(O)C12[CH]CC(CCO)C1CC2 + hydrogen atom, [H] | 97.7
C-H: O=C(O)C12CCC([CH]CO)C1CC2 + hydrogen atom, [H] | 97.4
C-C: O=[C]O + OCCC1CC[C]2CCC21 | 97.0
C-H: O=C(O)C12CCC(C[CH]O)C1CC2 + hydrogen atom, [H] | 94.7
C-H: O=C(O)C12CC[C](CCO)C1CC2 + hydrogen atom, [H] | 94.0
C-O: [CH2]CC1CCC2(C(=O)O)CCC12 + hydroxyl radical, [OH] | 93.5
C-C: O=C(O)C12CC[CH]C1CC2 + [CH2]CO | 87.5
C-C: [CH2]C1CCC2(C(=O)O)CCC12 + [CH2]O | 86.2

**O=C(O)C12CCCC1C(F)NC2**

C-F: O=C(O)C12CCCC1[CH]NC2 + fluorine atom, [F] | 115.2
O-H: [O]C(=O)C12CCCC1C(F)NC2 + hydrogen atom, [H] | 109.1
C-O: O=[C]C12CCCC1C(F)NC2 + hydroxyl radical, [OH] | 108.6
C-H: O=C(O)C12CCC[C]1C(F)NC2 + hydrogen atom, [H] | 101.0
N-H: O=C(O)C12CCCC1C(F)[N]C2 + hydrogen atom, [H] | 100.9
C-H: O=C(O)C12CCCC1[C](F)NC2 + hydrogen atom, [H] | 99.8
C-H: O=C(O)C12C[CH]CC1C(F)NC2 + hydrogen atom, [H] | 99.6
C-H: O=C(O)C12[CH]CCC1C(F)NC2 + hydrogen atom, [H] | 99.1
C-H: O=C(O)C12CC[CH]C1C(F)NC2 + hydrogen atom, [H] | 98.5
C-H: O=C(O)C12[CH]NC(F)C1CCC2 + hydrogen atom, [H] | 93.3
C-C: O=[C]O + FC1NC[C]2CCCC21 | 92.5

**O=C(O)C12CCCC1C2**

C-H: O=C(O)C12CCC[C]1C2 + hydrogen atom, [H] | 110.3
C-O: O=[C]C12CCCC1C2 + hydroxyl radical, [OH] | 108.7
O-H: [O]C(=O)C12CCCC1C2 + hydrogen atom, [H] | 108.7
C-H: O=C(O)C12[CH]C1CCC2 + hydrogen atom, [H] | 107.8
C-C: O=[C]O + C1C[C]2CC2C1 | 105.7
C-H: O=C(O)C12[CH]CCC1C2 + hydrogen atom, [H] | 97.9
C-H: O=C(O)C12C[CH]CC1C2 + hydrogen atom, [H] | 97.6
C-H: O=C(O)C12CC[CH]C1C2 + hydrogen atom, [H] | 97.0